Computed electron affinities of radicals (isolated molecules, 298.15 K, ±2 kJ/mol):

| radical | anion | electron affinity (kJ/mol) |
| --- | --- | --- |
| C[CH]S(=O)(=O)NCC(=O)OC | C[CH-]S(=O)(=O)NCC(=O)OC | 192.0 |
| CCS(=O)(=O)[N]CC(=O)OC | CCS(=O)(=O)[N-]CC(=O)OC | 306.3 |
| CCS(=O)(=O)N[CH]C(=O)OC | CCS(=O)(=O)N[CH-]C(=O)OC | 206.1 |
| CC(C)COC(=O)[N]CC=O | CC(C)COC(=O)[N-]CC=O | 305.6 |
| CC(C)COC(=O)N[CH]C=O | CC(C)COC(=O)N[CH-]C=O | 173.6 |
| O=[N+]([O-])c1ccc2c(c1)[N]C=C2C1CC1 | O=[N+]([O-])c1ccc2c(C3CC3)c[n-]c2c1 | 288.4 |
| [CH2]C(=O)OC(N)C(=O)NCS(C)(=O)=O | [CH2-]C(=O)OC(N)C(=O)NCS(C)(=O)=O | 270.1 |
| CC(=O)O[C](N)C(=O)NCS(C)(=O)=O | CC(=O)O[C-](N)C(=O)NCS(C)(=O)=O | 198.2 |
| CC(=O)OC(N)C(=O)[N]CS(C)(=O)=O | CC(=O)OC(N)C(=O)[N-]CS(C)(=O)=O | 375.3 |
| CC(=O)OC(N)C(=O)N[CH]S(C)(=O)=O | CC(=O)OC(N)C(=O)N[CH-]S(C)(=O)=O | 213.2 |
| [CH2]S(=O)(=O)CNC(=O)C(N)OC(C)=O | [CH2-]S(=O)(=O)CNC(=O)C(N)OC(C)=O | 255.5 |
| [CH2]S(=O)(=O)C1CN=NN1 | [CH2-]S(=O)(=O)C1CN=NN1 | 267.1 |
| CS(=O)(=O)[C]1CN=NN1 | CS(=O)(=O)[C-]1CN=NN1 | 202.9 |
| CS(=O)(=O)C1CN=N[N]1 | CS(=O)(=O)C1CN=N[N-]1 | 288.7 |